Calculated reaction thermochemistry (isolated molecules, 298.15 K, ±3 kJ/mol)

reaction: ΔH (kJ/mol) | Gibbs energy of reaction (kJ/mol)
- COC(=O)c1oc(N)cc1O + ClCl ⇌ Nc1cc(O)c(C(=O)OCCl)o1 + Cl: -118.6 | -115.3
- COC(=O)c1oc(N)cc1O + C ⇌ COC=O + Cc1oc(N)cc1O: 72.2 | 54.9